# Conformers of CS(=O)(=O)c1ncc2nc(N)ncc2n1 (calculated, isolated molecules, atoms numbered as in the SMILES, hydrogens last, ±0.1 kcal/mol)

conformer  shape                                    energy above the lowest (kcal/mol)
1          C1-S2-C5-N6 -178°; N9-C10-N11-H20 -171°  0.00
2          C1-S2-C5-N6 -2°; N9-C10-N11-H20 -10°     0.40